**Calculated conformers of CP(C)[C@H]1C=C[C@H](c2ccc(Cl)cc2)C=C1 (gas phase, atoms numbered as in the SMILES, hydrogens last, from a machine-learned potential, ±0.1 kcal/mol)**

conformer: shape | ΔE (kcal/mol)
- 1: C1-P2-C4-C5 -53°; C6-C7-C8-C9 120° | 0.00
- 2: C1-P2-C4-C5 69°; C6-C7-C8-C9 118° | 1.02